## Computed bonds broken and formed (isolated molecules, 298.15 K, bond dissociation enthalpies in kcal/mol, ±0.5 kcal/mol)

O=C(O)c1cc(O)cc([N+](=O)[O-])c1 + hydrogen bromide (Br) -> O=C(O)c1cc(O)cc(Br)c1 + O=[NH+][O-]
Broken: C-N in O=C(O)c1cc(O)cc([N+](=O)[O-])c1 72.2, Br-H in hydrogen bromide (Br) 87.2
Formed: C-Br in O=C(O)c1cc(O)cc(Br)c1 81.6, N-H in O=[NH+][O-] 70.4
ΔH = 159.4 - 152.0 = 7.4 kcal/mol

C=Cc1cccnc1CC + ammonia (N) -> CCc1ncccc1N + ethylene (C=C)
Broken: C-C in C=Cc1cccnc1CC 114.6, N-H in ammonia (N) 107.2
Formed: C-N in CCc1ncccc1N 103.6, C-H in ethylene (C=C) 110.5
ΔH = 221.8 - 214.1 = 7.7 kcal/mol

OCC1CCCC(F)O1 + chloromethane (CCl) -> CC1CCCC(F)O1 + OCCl
Broken: C-C in OCC1CCCC(F)O1 87.7, C-Cl in chloromethane (CCl) 83.6
Formed: C-C in CC1CCCC(F)O1 90.3, C-Cl in OCCl 83.2
ΔH = 171.3 - 173.5 = -2.2 kcal/mol

COC(=O)CNc1cccc(Cl)c1 + methane (C) -> CNc1cccc(Cl)c1 + methyl acetate (COC(C)=O)
Broken: N-C in COC(=O)CNc1cccc(Cl)c1 70.6, C-H in methane (C) 104.7
Formed: N-C in CNc1cccc(Cl)c1 73.2, C-H in methyl acetate (COC(C)=O) 98.5
ΔH = 175.3 - 171.7 = 3.6 kcal/mol

CC(=O)NC(Br)CCN + hydrogen sulfide (S) -> NS + CCC(Br)NC(C)=O
Broken: N-C in CC(=O)NC(Br)CCN 88.7, S-H in hydrogen sulfide (S) 90.9
Formed: N-S in NS 66.6, C-H in CCC(Br)NC(C)=O 101.3
ΔH = 179.6 - 167.9 = 11.7 kcal/mol